Tautomers, calculated (gas phase, 298.15 K, from a machine-learned potential, ±1.7 kJ/mol)

{"tautomer_a": "N#CCCCC=C(O)O", "tautomer_b": "N#CCCCCC(=O)O", "delta_h_a_to_b_kj_per_mol": -93.9, "delta_g_a_to_b_kj_per_mol": -96.1, "b_at_equilibrium": ">99"}